**Geometry and vibrations, calculated (gas phase, Å, at the energy minimum)**

CO/C=C/C=C\C=C\S, C7H10OS:

19
CO/C=C/C=C\C=C\S C7H10OS
C -0.556 -0.446 -0.822
H 2.524 1.457 2.838
H 1.429 -2.206 -1.641
C -0.959 -1.095 -1.928
O -0.196 -1.735 -2.836
C 0.224 1.775 2.897
H -2.005 -1.159 -2.193
H 1.655 -2.277 -3.405
C -1.266 0.863 1.185
H 1.581 -0.701 -2.581
C 1.199 -1.723 -2.592
H 0.909 0.666 1.257
H -2.103 1.285 1.727
H -0.623 2.201 3.421
C 0.044 1.080 1.762
H 0.493 -0.390 -0.571
H -2.562 0.106 -0.263
C -1.526 0.188 0.045
S 1.738 2.109 3.702

Vibrational wavenumbers, cm⁻¹: 62, 64, 101, 150, 174, 194, 254, 269, 296, 324, 325, 411, 497, 604, 648, 759, 815, 827, 837, 932, 955, 958, 984, 993, 1060, 1171, 1184, 1204, 1246, 1259, 1285, 1300, 1334, 1363, 1449, 1477, 1503, 1516, 1610, 1659, 1690, 2704, 3022, 3090, 3149, 3158, 3163, 3170, 3172, 3195, 3209
Zero-point energy: 4.140 eV
Entropy at 298.15 K (vibrations below 60 cm^-1 counted as 60): 429.5 J/(mol K)
Rotational constants (GHz): 3.012, 0.417, 0.367

CO/C=C/C=C\C=C/[Si](C)(C)C, C10H18OSi:

30
CO/C=C/C=C\C=C/[Si](C)(C)C C10H18OSi
C -2.973 -3.067 -1.044
H 0.626 2.496 1.489
H 1.083 -0.581 -0.783
C -0.021 -3.361 -0.369
H -3.260 -3.375 -0.038
H -1.643 -1.021 -3.194
C -0.889 -1.698 -2.789
H 0.039 -4.261 -0.983
C -1.503 -0.691 0.058
H 0.074 -1.190 -2.845
H -0.844 -2.576 -3.436
H -0.844 1.054 1.018
H -2.940 -3.961 -1.669
H 3.581 2.968 0.770
H -0.266 -3.665 0.649
C -0.568 0.236 0.360
H -3.760 -2.419 -1.432
H 2.727 1.017 -0.261
H 1.629 5.496 3.201
H -2.479 -0.538 0.513
H 1.133 3.791 3.325
H 0.635 4.764 1.919
C 0.797 0.231 -0.127
C 2.618 3.142 1.230
H 0.968 -2.903 -0.348
C 1.433 4.588 2.643
O 2.643 4.257 1.985
Si -1.321 -2.195 -1.038
C 1.742 1.150 0.173
C 1.582 2.309 1.024

Vibrational wavenumbers, cm⁻¹: 24, 45, 62, 81, 98, 137, 149, 158, 166, 170, 175, 212, 213, 231, 260, 269, 291, 346, 382, 475, 490, 599, 628, 677, 684, 701, 702, 708, 714, 782, 784, 811, 841, 864, 864, 879, 946, 983, 988, 1014, 1016, 1145, 1184, 1197, 1232, 1257, 1278, 1288, 1288, 1296, 1306, 1363, 1387, 1455, 1457, 1460, 1460, 1470, 1471, 1476, 1478, 1504, 1515, 1587, 1651, 1686, 3024, 3026, 3027, 3028, 3093, 3108, 3108, 3109, 3110, 3111, 3116, 3116, 3142, 3149, 3165, 3177, 3193, 3216
Zero-point energy: 6.914 eV
Entropy at 298.15 K (vibrations below 60 cm^-1 counted as 60): 540.4 J/(mol K)
Rotational constants (GHz): 2.142, 0.239, 0.231

CO/C=C/C=C/C=C\c1ccc(OC)cc1, C14H16O2:

32
CO/C=C/C=C/C=C\c1ccc(OC)cc1 C14H16O2
C 1.224 -1.703 -0.047
H -3.420 -0.941 -1.812
H 1.585 0.240 2.735
H 5.687 0.394 1.088
C -1.530 -0.576 -0.973
H -0.158 -0.841 1.359
H -3.628 3.846 -1.189
H -2.722 1.818 -0.562
C -2.783 -0.214 -1.317
C 2.581 -1.869 -0.322
O 4.078 0.142 2.373
H 5.982 0.570 2.831
C 0.227 -2.357 -0.902
H -4.232 3.280 0.387
C 5.452 -0.002 2.077
H 2.877 -2.473 -1.170
O -5.253 2.565 -1.266
C -0.981 -1.880 -1.268
C 3.202 -0.492 1.548
H 5.762 -1.047 2.130
H -5.232 0.674 -1.939
H -5.182 4.447 -0.564
H -1.600 -2.521 -1.886
C 1.850 -0.341 1.863
H 0.518 -3.324 -1.297
H -0.893 0.152 -0.485
H 4.607 -1.416 0.195
C -4.602 1.395 -1.437
C 0.881 -0.939 1.079
C -4.521 3.589 -0.619
C -3.346 1.092 -1.064
C 3.570 -1.268 0.453

Vibrational wavenumbers, cm⁻¹: 23, 38, 52, 72, 97, 108, 148, 182, 211, 235, 236, 256, 276, 296, 318, 381, 388, 424, 438, 447, 494, 521, 553, 628, 647, 695, 723, 760, 781, 826, 831, 840, 860, 880, 939, 954, 974, 979, 986, 1017, 1030, 1081, 1096, 1129, 1178, 1183, 1184, 1189, 1196, 1212, 1221, 1241, 1258, 1280, 1292, 1327, 1328, 1334, 1340, 1366, 1442, 1453, 1477, 1480, 1503, 1506, 1516, 1518, 1552, 1613, 1633, 1661, 1673, 1689, 3021, 3024, 3088, 3093, 3136, 3141, 3158, 3161, 3164, 3168, 3175, 3191, 3192, 3196, 3206, 3218
Zero-point energy: 7.255 eV
Entropy at 298.15 K (vibrations below 60 cm^-1 counted as 60): 533.6 J/(mol K)
Rotational constants (GHz): 0.998, 0.167, 0.146

CO/C=C/C=C\C=C\c1ccc(OC)cc1, C14H16O2:

32
CO/C=C/C=C\C=C\c1ccc(OC)cc1 C14H16O2
C -1.156 0.740 -6.125
C 0.047 -0.489 -3.928
C -0.856 0.559 -3.789
H 0.009 0.381 3.287
H -1.884 1.841 -2.425
H 0.156 -0.074 1.205
O -0.061 0.862 5.963
H 1.966 -1.923 4.014
C 0.947 -1.240 -0.356
H 1.320 -1.869 -2.904
C 0.312 -0.603 -1.505
C -1.178 1.027 -2.511
H -1.646 1.179 4.669
O -1.475 1.188 -4.823
C 0.616 -1.054 -2.788
C -0.881 1.737 5.212
H -0.284 2.315 4.504
C 0.801 -0.902 0.941
H -0.094 0.872 -6.338
H -1.350 2.403 5.927
C -0.605 0.456 -1.394
C 1.480 -1.599 2.009
C 1.394 -1.311 3.327
H 0.316 -0.872 -4.900
H -0.877 0.837 -0.419
C 0.615 -0.066 5.256
H -1.741 1.353 -6.803
H 1.606 -2.070 -0.591
H -1.425 -0.309 -6.259
H 1.207 -0.691 5.910
H 2.115 -2.425 1.712
C 0.606 -0.254 3.925

Vibrational wavenumbers, cm⁻¹: 15, 36, 46, 70, 102, 110, 145, 157, 201, 206, 261, 264, 269, 282, 310, 350, 382, 422, 423, 471, 490, 543, 576, 615, 646, 667, 727, 778, 782, 819, 836, 840, 866, 873, 938, 948, 971, 976, 983, 1002, 1028, 1058, 1083, 1129, 1170, 1183, 1183, 1196, 1203, 1214, 1234, 1250, 1265, 1279, 1297, 1311, 1336, 1345, 1350, 1362, 1446, 1462, 1478, 1480, 1503, 1506, 1516, 1518, 1552, 1616, 1631, 1659, 1673, 1688, 3022, 3023, 3090, 3091, 3136, 3147, 3158, 3164, 3165, 3170, 3174, 3188, 3194, 3206, 3211, 3220
Zero-point energy: 7.250 eV
Entropy at 298.15 K (vibrations below 60 cm^-1 counted as 60): 536.0 J/(mol K)
Rotational constants (GHz): 1.299, 0.150, 0.135

CO/C=C/C=C/C=C/c1ccco1, C11H12O2:

25
CO/C=C/C=C/C=C/c1ccco1 C11H12O2
C -0.518 1.454 0.345
O 1.418 -3.179 1.595
C 1.929 -4.401 1.904
C 0.364 -0.843 0.317
C 1.246 -3.150 0.241
H 2.122 -4.578 2.946
H -2.814 4.207 -1.748
C 1.643 -4.339 -0.299
C 0.709 -1.958 -0.357
H 2.473 -6.155 0.745
H 1.617 -4.594 -1.344
C -0.173 0.332 -0.320
H -2.500 5.955 -1.623
H -0.301 0.298 -1.398
H -1.236 3.766 1.496
C -1.056 2.635 -0.289
H 0.494 -0.817 1.393
C -2.098 4.967 -1.430
H 0.586 -1.997 -1.433
H -0.387 1.484 1.422
O -1.876 4.894 -0.034
C -1.372 3.730 0.423
C 2.089 -5.152 0.788
H -1.163 4.834 -1.978
H -1.194 2.608 -1.362

Vibrational wavenumbers, cm⁻¹: 38, 47, 55, 105, 119, 166, 198, 239, 255, 263, 298, 367, 375, 417, 476, 526, 604, 659, 680, 743, 772, 799, 822, 850, 876, 885, 899, 931, 947, 967, 980, 1015, 1031, 1102, 1157, 1170, 1184, 1186, 1192, 1227, 1247, 1263, 1294, 1298, 1318, 1326, 1346, 1381, 1427, 1476, 1503, 1515, 1527, 1594, 1656, 1673, 1694, 3023, 3092, 3138, 3143, 3164, 3164, 3172, 3192, 3196, 3257, 3268, 3292
Zero-point energy: 5.533 eV
Entropy at 298.15 K (vibrations below 60 cm^-1 counted as 60): 471.5 J/(mol K)
Rotational constants (GHz): 4.727, 0.190, 0.183